# Computed effects of one substituent (gas phase, 298.15 K, ±0.4 kcal/mol)

## Bond dissociation enthalpy

substituent,molecule,product,bond dissociation enthalpy (kcal/mol)
methylsulfinyl,CS(=O)CCCO,CS(=O)C[CH]CO + [H],96.5
trimethylsilyl,C[Si](C)(C)CCCO,C[Si](C)(C)C[CH]CO + [H],96.8
methoxymethyl,COCCCCO,COCC[CH]CO + [H],98.7
H,CCCO,C[CH]CO + [H],99.0
methoxycarbonyl,COC(=O)CCCO,COC(=O)C[CH]CO + [H],99.2
methyl,CCCCO,CC[CH]CO + [H],99.4
ethynyl,C#CCCCO,C#CC[CH]CO + [H],100.8
phenoxy,OCCCOc1ccccc1,OC[CH]COc1ccccc1 + [H],101.1

## Proton affinity

substituent,molecule,product,proton affinity (kcal/mol)
methylsulfonyl,CS(=O)(=O)CN=C=S,CS(=O)(=O)C[NH+]=C=S,187.7
hydroxy,OCN=C=S,OC[NH+]=C=S,191.3
silyl,[SiH3]CN=C=S,[SiH3]C[NH+]=C=S,192.1
isopropyl,CC(C)CN=C=S,CC(C)C[NH+]=C=S,195.4
cyclobutyl,S=C=NCC1CCC1,S=C=[NH+]CC1CCC1,195.9
acetyl,CC(=O)CN=C=S,CC(=O)C[NH+]=C=S,197.3
benzyl,S=C=NCCc1ccccc1,S=C=[NH+]CCc1ccccc1,199.5
acetamido,CC(=O)NCN=C=S,CC(=O)NC[NH+]=C=S,200.9